Reaction enthalpies from bond strengths (calculated, isolated molecules, 298.15 K, bond dissociation enthalpies in kcal/mol, from a machine-learned potential, ±0.5 kcal/mol)

COCCCSC + OO → COCCC(O)SC + O; broken C-H in COCCCSC 93.2, O-O in OO 50.1; formed C-O in COCCC(O)SC 92.4, H-O in O 118.6; ΔH 143.3 - 211.0 = -67.7 kcal/mol